## Calculated geometry (isolated molecules, Å, at the energy minimum)

13
C2H6ClNO2Si
O -0.59 2.24 -2.10
O -0.88 2.55 0.03
H -0.90 -2.27 1.14
N -0.66 1.85 -0.95
C -0.49 0.37 -0.72
H 1.30 -1.93 2.09
Si 0.46 -1.76 0.89
C 0.34 0.08 0.50
H 1.05 -2.44 -0.27
H -0.06 -0.02 -1.63
H -0.06 0.64 1.35
Cl 2.01 0.69 0.25
H -1.51 -0.00 -0.59
SMILES: O=[N+]([O-])C[C@@H]([SiH3])Cl

24
C8H9BClNO4
Cl -1.35 -0.94 -2.68
H -1.28 1.36 -3.07
H 1.01 0.72 -2.53
H 0.45 2.07 -1.55
H -0.01 1.77 0.86
C 0.73 0.08 1.95
N 1.63 -1.92 3.05
C 1.31 -1.17 1.83
O 2.15 -3.02 2.92
H 0.53 0.49 2.92
H -2.84 2.66 -0.01
C 0.44 0.78 0.79
H 2.06 -2.72 0.55
C 0.34 1.00 -1.72
O 1.36 -1.40 4.12
B -2.19 1.18 -1.08
O -2.14 2.46 -0.64
H 1.51 -1.45 -1.52
C -1.11 0.77 -2.17
O -3.14 0.34 -0.60
H -3.07 -0.54 -0.98
C 1.60 -1.74 0.60
C 0.71 0.24 -0.47
C 1.29 -1.02 -0.55
SMILES: O=[N+]([O-])c1ccc(C[C@@H](Cl)B(O)O)cc1

30
C14H12ClNO2
H -3.74 1.47 -0.73
O -4.32 -1.96 0.93
C 1.49 -1.99 -1.54
H -2.07 -1.64 1.66
C 2.38 -2.55 -0.63
C 0.69 2.01 0.68
O -5.15 -0.40 -0.32
C 3.03 -1.73 0.30
H 0.56 -0.19 -2.24
H -1.60 2.75 -0.57
H 1.01 1.94 -1.45
H 0.07 -0.39 1.82
H 0.99 -2.62 -2.26
H 3.72 -2.16 1.01
C -1.95 -0.68 1.18
C 1.54 1.66 -0.55
C 2.78 -0.37 0.31
C -0.76 0.03 1.27
H 1.25 1.75 1.58
H 3.30 0.27 1.02
C -2.89 1.09 -0.18
Cl 3.02 2.68 -0.52
C 1.26 -0.62 -1.53
C -0.62 1.27 0.64
C -1.70 1.78 -0.08
H 2.56 -3.62 -0.63
C 1.90 0.20 -0.61
C -2.99 -0.14 0.45
H 0.51 3.08 0.68
N -4.25 -0.89 0.35
SMILES: O=[N+]([O-])c1ccc(C[C@@H](Cl)c2ccccc2)cc1

16
C3H5BClF3O3
C 0.26 -0.56 0.83
H 0.79 -1.40 1.29
H -1.62 -1.49 0.64
H -1.35 -0.58 -2.57
F 2.92 1.35 -0.33
O 1.15 0.16 -0.03
F 2.95 -0.12 1.25
B -1.57 0.17 -0.81
Cl -0.36 -2.33 -1.14
H -2.40 1.91 -0.56
H -0.12 0.11 1.60
O -2.01 1.20 -0.04
O -1.72 0.20 -2.16
C -0.89 -1.03 -0.02
F 1.78 1.67 1.47
C 2.18 0.75 0.58
SMILES: OB(O)[C@@H](Cl)COC(F)(F)F

21
C7H9BClNO2
H -0.01 1.98 -0.27
C 0.79 1.25 -0.25
H 1.96 2.27 -1.74
C 2.86 -0.49 -0.29
C 0.72 0.15 0.59
N 2.93 0.57 -1.11
B -2.16 -0.08 -0.53
H -1.82 -1.52 -1.76
C 1.80 -0.74 0.56
H 3.70 -1.17 -0.33
C -1.61 -0.82 0.77
H -2.43 -0.94 1.48
C -0.47 -0.09 1.48
H -0.18 -0.65 2.36
O -2.63 1.18 -0.34
H -0.88 0.87 1.81
Cl -1.12 -2.51 0.36
O -2.19 -0.63 -1.76
C 1.89 1.42 -1.08
H -2.96 1.57 -1.15
H 1.81 -1.61 1.20
SMILES: OB(O)[C@@H](Cl)Cc1ccncc1

9
C2H4BrClO
H -1.04 0.20 -1.41
C -0.13 0.35 -0.84
H 0.74 0.28 -1.47
Br -0.17 2.16 -0.16
H 1.04 0.47 1.40
Cl -1.56 -0.70 1.22
H 0.08 -1.65 -0.13
O 1.06 -0.45 1.11
C -0.02 -0.66 0.29
SMILES: O[C@@H](Cl)CBr